Geometry, calculated (isolated molecules, Å, at the energy minimum)

27
C9H16OS
H -2.7806 -2.3590 0.3658
H 2.3691 -2.2714 -0.8928
H 1.0748 -0.8687 0.7185
H -0.5574 0.6077 1.6053
C 0.2184 -0.6314 0.0863
C 0.5355 1.9242 0.3333
C 1.8565 1.9000 1.0859
H 2.5887 0.7212 -0.2781
H -3.1162 0.0751 1.2638
C -2.7276 -0.1439 0.2640
C -0.7993 -1.7287 0.1762
C -2.1130 -1.5111 0.2703
H -0.0124 2.8068 0.6750
O 2.7619 0.8953 0.6542
S 0.9052 -0.5024 -1.6127
H 0.9449 -2.9150 -1.7548
C -1.7264 0.9264 -0.1533
H -1.5842 0.8943 -1.2364
H -0.4287 -2.7460 0.1830
C -0.3754 0.7140 0.5285
H -2.1129 1.9172 0.0911
H 1.6761 1.7186 2.1475
H 2.3282 2.8833 0.9969
H 0.7287 2.0826 -0.7321
H -3.5926 -0.1361 -0.4020
H 2.2520 -2.1321 -2.6558
C 1.6866 -2.1208 -1.7276
SMILES: CS[C@@H]1C=CCC[C@@H]1CCO

27
C9H16OS
C -2.1408 -0.9518 -1.1902
H 2.2974 -0.1151 3.1533
H 1.9756 1.3157 0.0106
C 2.5206 -0.3373 1.2274
H -1.7256 3.4686 0.9097
H -1.6885 -1.9199 0.6582
H -3.1463 -1.2330 -1.4791
H 0.3404 0.7616 -2.1014
C 0.3784 -0.1098 -0.1296
H 2.3918 -0.1406 -0.8908
O 1.8455 0.1897 2.3659
H 0.5307 -1.8127 -1.4313
C -1.3407 -1.9273 -0.3796
C -1.6570 0.2264 -1.5892
C -1.4560 2.4409 0.6786
H -2.2613 0.8816 -2.2049
H -2.3608 1.8743 0.4666
C -0.2975 0.7414 -1.2099
H -0.9355 2.0118 1.5315
H 0.6920 -2.2112 0.2740
H -1.5146 -2.9391 -0.7505
C 0.1425 -1.5881 -0.4327
H 3.5747 -0.0484 1.2404
C 1.8598 0.2311 -0.0094
H 2.4723 -1.4301 1.2322
S -0.3959 2.5099 -0.7763
H -0.1017 0.1114 0.8266
SMILES: CS[C@@H]1C=CCC[C@H]1CCO